**Conformers, computed (isolated molecules, atoms numbered as in the SMILES, hydrogens last, machine-learned potential, ±0.4 kJ/mol)**

**O[C@@H]1O[C@@H]1C(F)(F)F**

conformer: shape | relative energy (kJ/mol)
- 1: H9-O1-C2-O3 45°; O3-C4-C5-F6 78° | 0.0
- 2: H9-O1-C2-O3 -87°; O3-C4-C5-F6 -153° | 11.1

**CCN1[C@@H](OCC#N)CCS[C@@]1(C)N(C)CC#C/C=N/O**

- 1: C1-C2-N3-C4 69°; N3-C4-O5-C6 -69°; C4-O5-C6-C7 -172°; S11-C12-N14-C15 -47°; C12-N14-C16-C17 -152° | 0.0
- 2: C1-C2-N3-C4 87°; N3-C4-O5-C6 -149°; C4-O5-C6-C7 68°; S11-C12-N14-C15 -61°; C12-N14-C16-C17 -147°; C2 on N3 equatorial; O5 on C4 axial; C13 on C12 equatorial; N14 on C12 axial | 1.4
- 3: C1-C2-N3-C4 82°; N3-C4-O5-C6 -143°; C4-O5-C6-C7 70°; S11-C12-N14-C15 62°; C12-N14-C16-C17 -168° | 4.9
- 4: C1-C2-N3-C4 -91°; N3-C4-O5-C6 -116°; C4-O5-C6-C7 -68°; S11-C12-N14-C15 -67°; C12-N14-C16-C17 160° | 9.4
- 5: C1-C2-N3-C4 -91°; N3-C4-O5-C6 -152°; C4-O5-C6-C7 -78°; S11-C12-N14-C15 -66°; C12-N14-C16-C17 -86° | 15.9